**Bond lengths and angles (computed, gas phase, atoms numbered as in the SMILES, hydrogens last)**

**COCC[C@H](N=O)C(F)(F)F**

bond	length (Å)
C1-O2	1.410
O2-C3	1.408
C3-C4	1.513
C4-C5	1.527
C5-N6	1.494
N6=O7	1.206
C5-C8	1.512
C8-F9	1.334
C8-F10	1.336
C8-F11	1.335

angle	value (degrees)
C1-O2-C3	111.6
O2-C3-C4	108.2
C3-C4-C5	111.9
C4-C5-N6	107.7
C4-C5-C8	111.7
N6-C5-C8	107.2
C5-N6-O7	112.4
C5-C8-F9	112.3
C5-C8-F10	110.6
C5-C8-F11	111.0
F9-C8-F10	107.6
F9-C8-F11	107.6
F10-C8-F11	107.6

**COCC[C@H](N=O)[C@H]1CO1**

bond	length (Å)
C1-O2	1.409
O2-C3	1.409
C3-C4	1.513
C4-C5	1.524
C5-N6	1.488
N6=O7	1.208
C5-C8	1.505
C8-C9	1.460
C9-O10	1.433
O10-C8	1.424

angle	value (degrees)
C1-O2-C3	111.6
O2-C3-C4	108.3
C3-C4-C5	112.8
C4-C5-N6	107.6
C4-C5-C8	111.0
N6-C5-C8	106.7
C5-N6-O7	113.6
C5-C8-C9	120.9
C5-C8-O10	114.5
C9-C8-O10	59.6
C8-C9-O10	59.0
C9-O10-C8	61.5

**COCC[C@H](N=O)[C@@H]1CO1**

bond	length (Å)
C1-O2	1.410
O2-C3	1.409
C3-C4	1.513
C4-C5	1.527
C5-N6	1.490
N6=O7	1.207
C5-C8	1.499
C8-C9	1.460
C9-O10	1.430
O10-C8	1.426

angle	value (degrees)
C1-O2-C3	111.6
O2-C3-C4	108.2
C3-C4-C5	112.6
C4-C5-N6	106.6
C4-C5-C8	111.1
N6-C5-C8	107.3
C5-N6-O7	113.6
C5-C8-C9	120.0
C5-C8-O10	116.0
C9-C8-O10	59.4
C8-C9-O10	59.1
C9-O10-C8	61.5

**COCC[C@H](N=O)S(C)(=O)=O**

bond	length (Å)
C1-O2	1.411
O2-C3	1.406
C3-C4	1.516
C4-C5	1.521
C5-N6	1.491
N6=O7	1.204
C5-S8	1.796
S8-C9	1.764
S8=O10	1.432
S8=O11	1.431

angle	value (degrees)
C1-O2-C3	111.9
O2-C3-C4	107.9
C3-C4-C5	111.3
C4-C5-N6	108.6
C4-C5-S8	113.1
N6-C5-S8	107.3
C5-N6-O7	113.2
C5-S8-C9	104.7
C5-S8-O10	107.0
C5-S8-O11	106.5
C9-S8-O10	108.6
C9-S8-O11	108.1
O10-S8-O11	120.8

**COCC[C@H](N=O)c1ccc([N+](=O)[O-])cc1**

bond	length (Å)
C1-O2	1.410
O2-C3	1.412
C3-C4	1.513
C4-C5	1.519
C5-N6	1.507
N6=O7	1.205
C5-C8	1.506
C8:C9	1.394
C9:C10	1.388
C10:C11	1.385
C11-N12	1.469
N12=O13	1.222
N12-O14	1.222
C11:C15	1.386
C15:C16	1.387
C16:C8	1.396

angle	value (degrees)
C1-O2-C3	111.5
O2-C3-C4	108.6
C3-C4-C5	111.4
C4-C5-N6	113.9
C4-C5-C8	113.6
N6-C5-C8	106.4
C5-N6-O7	114.2
C5-C8-C9	120.5
C5-C8-C16	120.0
C9-C8-C16	119.5
C8-C9-C10	120.7
C9-C10-C11	118.4
C10-C11-N12	118.8
C10-C11-C15	122.4

**COCC[C@H](S)N=O**

bond	length (Å)
C1-O2	1.410
O2-C3	1.409
C3-C4	1.514
C4-C5	1.517
C5-S6	1.804
C5-N7	1.495
N7=O8	1.207

angle	value (degrees)
C1-O2-C3	111.8
O2-C3-C4	108.1
C3-C4-C5	111.6
C4-C5-S6	109.2
C4-C5-N7	108.3
S6-C5-N7	105.5
C5-N7-O8	112.9